**Computed enthalpies of homolysis (gas phase, 298.15 K, some bonds left out, ±0.02 eV)**

O=C=CC=CB(O)O

| bond | radicals formed | enthalpy of homolysis (eV) |
| --- | --- | --- |
| C-C | [CH]=C=O + [CH]=CB(O)O | 4.623 |
| C-B | [CH]=CC=C=O + O[B]O | 5.151 |
| B-O | O=C=CC=C[B]O + hydroxyl radical, [OH] | 6.438 |
| C-H | O=C=[C]C=CB(O)O + hydrogen atom, [H] | 4.122 |
| C-H | O=C=C[C]=CB(O)O + hydrogen atom, [H] | 4.563 |
| C-H | O=C=CC=[C]B(O)O + hydrogen atom, [H] | 4.655 |
| O-H | [O]B(O)C=CC=C=O + hydrogen atom, [H] | 4.991 |

COCC(O)(C#N)C=O

| bond | radicals formed | enthalpy of homolysis (eV) |
| --- | --- | --- |
| C-O | methyl radical, [CH3] + N#CC(O)(C=O)C[O] | 3.691 |
| C-O | methoxy radical, C[O] + [CH2]C(O)(C#N)C=O | 3.751 |
| C-C | [CH2]OC + N#C[C](O)C=O | 2.759 |
| C-O | COC[C](C#N)C=O + hydroxyl radical, [OH] | 3.519 |
| C-C | COC[C](O)C=O + [C]#N | 4.098 |
| C-C | COC[C](O)C#N + formyl radical, [CH]=O | 2.953 |
| C-H | [CH2]OCC(O)(C#N)C=O + hydrogen atom, [H] | 4.225 |
| C-H | CO[CH]C(O)(C#N)C=O + hydrogen atom, [H] | 4.142 |
| O-H | COCC([O])(C#N)C=O + hydrogen atom, [H] | 4.738 |
| C-H | COCC(O)([C]=O)C#N + hydrogen atom, [H] | 4.016 |

C=CCOc1nnon1

| bond | radicals formed | enthalpy of homolysis (eV) |
| --- | --- | --- |
| C-C | vinyl radical, [CH]=C + [CH2]Oc1nnon1 | 4.371 |
| C-O | C=CC[O] + [c]1nnon1 | 4.925 |
| C-H | [CH]=CCOc1nnon1 + hydrogen atom, [H] | 4.847 |
| C-H | C=[C]COc1nnon1 + hydrogen atom, [H] | 4.775 |
| C-H | C=C[CH]Oc1nnon1 + hydrogen atom, [H] | 3.667 |